Calculated bond lengths and angles (gas phase, atoms numbered as in the SMILES, hydrogens last):

C/C=C\[C@@H](C=O)c1ccc(F)cc1

bond	length (Å)
C1-C2	1.495
C2=C3	1.336
C3-C4	1.513
C4-C5	1.520
C5=O6	1.205
C4-C7	1.510
C7:C8	1.394
C8:C9	1.390
C9:C10	1.382
C10-F11	1.343
C10:C12	1.383
C12:C13	1.390
C13:C7	1.396

angle	value (degrees)
C1-C2-C3	126.4
C2-C3-C4	124.6
C3-C4-C5	108.5
C3-C4-C7	113.1
C5-C4-C7	108.8
C4-C5-O6	124.1
C4-C7-C8	120.2
C4-C7-C13	121.2
C8-C7-C13	118.6
C7-C8-C9	121.2
C8-C9-C10	118.5
C9-C10-F11	118.9
C9-C10-C12	122.2
F11-C10-C12	118.9

CN[C@@H]1C[C@@H]2N([Si](C)(C)C)[C@H](NO)[C@H](C(C)C)[C@@]2(S)C1

bond	length (Å)
C1-N2	1.453
N2-C3	1.452
C3-C4	1.556
C4-C5	1.514
C5-N6	1.448
N6-Si7	1.741
Si7-C8	1.861
Si7-C9	1.863
Si7-C10	1.872
N6-C11	1.474
C11-N12	1.467
N12-O13	1.440
C11-C14	1.577
C14-C15	1.528
C15-C16	1.527
C15-C17	1.525
C14-C18	1.530
C18-S19	1.843
C18-C20	1.525
C20-C3	1.576
C18-C5	1.521

angle	value (degrees)
C1-N2-C3	113.6
N2-C3-C4	110.1
N2-C3-C20	116.2
C4-C3-C20	106.5
C3-C4-C5	101.5
C4-C5-N6	125.8
C4-C5-C18	105.0
N6-C5-C18	104.1
C5-N6-Si7	121.5
C5-N6-C11	106.6
Si7-N6-C11	122.2
N6-Si7-C8	109.1
N6-Si7-C9	109.0
N6-Si7-C10	109.6

CN[C@@H]1C[C@H]2N([Si](C)(C)C)[C@@H](NO)[C@@H](C(C)C)[C@]2(S)C1

bond	length (Å)
C1-N2	1.457
N2-C3	1.460
C3-C4	1.556
C4-C5	1.515
C5-N6	1.455
N6-Si7	1.742
Si7-C8	1.862
Si7-C9	1.869
Si7-C10	1.866
N6-C11	1.470
C11-N12	1.476
N12-O13	1.436
C11-C14	1.565
C14-C15	1.525
C15-C16	1.528
C15-C17	1.525
C14-C18	1.532
C18-S19	1.832
C18-C20	1.528
C20-C3	1.562
C18-C5	1.523

angle	value (degrees)
C1-N2-C3	112.2
N2-C3-C4	110.3
N2-C3-C20	110.2
C4-C3-C20	106.9
C3-C4-C5	101.0
C4-C5-N6	126.0
C4-C5-C18	104.8
N6-C5-C18	104.9
C5-N6-Si7	120.8
C5-N6-C11	106.2
Si7-N6-C11	119.4
N6-Si7-C8	109.0
N6-Si7-C9	110.8
N6-Si7-C10	108.0